## Proton affinities (calculated, gas phase, 298.15 K, ±0.02 eV)

### C#Cc1cnccc1C

ion formed: atom | proton affinity (eV)
C#Cc1c[nH+]ccc1C: N | 9.735

### C=CCSCS(C)(=O)=O

C=CCSCS(C)(=O)=[OH+]: O | 8.531
C=CC[SH+]CS(C)(=O)=O: S | 8.454

### SC1CCN(Br)C1

SC1CC[NH+](Br)C1: N | 9.357
[SH2+]C1CCN(Br)C1: S | 8.325